# Electron affinities of radicals (computed, isolated molecules, 298.15 K, machine-learned potential, ±0.4 kcal/mol)

radical	anion	electron affinity (kcal/mol)
C=CC([S])OC=N	C=CC([S-])OC=N	60.8